Calculated geometry (isolated molecules, Å, at the energy minimum)

CO/C=C\[C@@H](O)OC(F)(F)F, C5H7F3O3:

18
C5H7F3O3
C 0.43 -1.61 2.74
O 0.20 -1.02 1.46
C -0.24 0.26 1.51
C -0.21 1.07 0.46
C 0.34 0.72 -0.89
O 1.32 -0.23 -0.89
O -0.82 0.28 -1.67
C -0.77 0.55 -2.98
F 0.30 0.03 -3.58
F -1.85 0.05 -3.55
F -0.74 1.87 -3.23
H 0.68 -2.65 2.56
H -0.47 -1.55 3.35
H 1.26 -1.11 3.25
H -0.65 0.58 2.47
H -0.65 2.05 0.57
H 0.74 1.60 -1.38
H 1.11 -0.89 -0.22

Rotational constants (GHz): 2.599, 0.505, 0.495

CO/C=C/[C@@H](O)[S@@](C)=O, C5H10O3S:

19
C5H10O3S
C 1.56 1.14 2.88
O 1.90 1.75 1.65
C 1.36 1.17 0.55
C 0.57 0.10 0.50
C 0.06 -0.39 -0.81
O 0.37 -1.72 -1.08
S -1.80 -0.31 -0.78
C -2.05 -0.55 -2.54
O -2.14 -1.62 -0.14
H 2.06 1.72 3.65
H 1.92 0.11 2.91
H 0.48 1.15 3.04
H 1.67 1.70 -0.34
H 0.26 -0.45 1.38
H 0.40 0.24 -1.64
H -0.31 -2.25 -0.62
H -1.76 0.36 -3.07
H -1.45 -1.40 -2.87
H -3.11 -0.74 -2.68

Rotational constants (GHz): 2.933, 0.640, 0.625

CO/C=C/[C@@H](O)[S@](C)=O, C5H10O3S:

19
C5H10O3S
C 1.04 2.25 1.80
O 1.68 2.22 0.54
C 1.44 1.14 -0.22
C 0.66 0.09 0.07
C 0.48 -1.00 -0.90
O 0.56 -2.25 -0.29
S -1.16 -0.95 -1.78
C -2.21 -0.85 -0.33
O -1.28 -2.36 -2.26
H 1.33 3.18 2.27
H 1.36 1.41 2.42
H -0.05 2.22 1.68
H 1.98 1.20 -1.16
H 0.14 0.00 1.02
H 1.19 -0.91 -1.74
H 0.12 -2.87 -0.91
H -1.90 -1.61 0.39
H -3.22 -1.06 -0.69
H -2.17 0.15 0.09

Rotational constants (GHz): 2.865, 0.674, 0.635